**Calculated bond strengths (isolated molecules, 298.15 K, ±2 kJ/mol)**

**COc1c(O)cccc1OC(C)=O**

| bond | radicals formed | bond dissociation enthalpy (kJ/mol) |
| --- | --- | --- |
| C-O | [CH3] + CC(=O)Oc1cccc(O)c1[O] | 227 |
| C-O | C[O] + CC(=O)Oc1[c]c(O)ccc1 | 420 |
| C-O | COc1[c]cccc1OC(C)=O + [OH] | 462 |
| C-O | COc1[c]cccc1O + CC([O])=O | 406 |
| C-O | COc1c([O])cccc1O + C[C]=O | 301 |
| C-C | COc1c(O)cccc1O[C]=O + [CH3] | 391 |
| C-H | [CH2]Oc1c(O)cccc1OC(C)=O + [H] | 406 |
| O-H | COc1c([O])cccc1OC(C)=O + [H] | 358 |
| C-H | COc1c(O)[c]ccc1OC(C)=O + [H] | 482 |
| C-H | COc1c(O)c[c]cc1OC(C)=O + [H] | 474 |
| C-H | COc1c(OC(C)=O)[c]ccc1O + [H] | 483 |
| C-H | [CH2]C(=O)Oc1cccc(O)c1OC + [H] | 413 |

**COc1c(S)cccc1C1CC1**

| bond | radicals formed | bond dissociation enthalpy (kJ/mol) |
| --- | --- | --- |
| C-O | [CH3] + [O]c1c(S)cccc1C1CC1 | 233 |
| C-O | C[O] + Sc1[c]c(C2CC2)ccc1 | 418 |
| C-S | COc1[c]cccc1C1CC1 + [SH] | 364 |
| C-C | COc1[c]cccc1S + [CH]1CC1 | 461 |
| C-H | [CH2]Oc1c(S)cccc1C1CC1 + [H] | 409 |
| S-H | COc1c([S])cccc1C1CC1 + [H] | 344 |
| C-H | COc1c(S)[c]ccc1C1CC1 + [H] | 475 |
| C-H | COc1c(S)c[c]cc1C1CC1 + [H] | 473 |
| C-H | COc1c(C2CC2)[c]ccc1S + [H] | 470 |
| C-H | COc1c(S)cccc1[C]1CC1 + [H] | 408 |
| C-H | COc1c(S)cccc1C1[CH]C1 + [H] | 452 |

**COc1c(SC)cccc1S(C)(=O)=O**

| bond | radicals formed | bond dissociation enthalpy (kJ/mol) |
| --- | --- | --- |
| C-O | [CH3] + CSc1cccc(S(C)(=O)=O)c1[O] | 252 |
| C-O | C[O] + CSc1[c]c(S(C)(=O)=O)ccc1 | 421 |
| C-S | COc1[c]cccc1S(C)(=O)=O + C[S] | 359 |
| C-S | COc1c([S])cccc1S(C)(=O)=O + [CH3] | 288 |
| C-S | COc1[c]cccc1SC + C[S](=O)=O | 341 |
| C-S | COc1c(SC)cccc1[S](=O)=O + [CH3] | 308 |
| C-H | [CH2]Oc1c(SC)cccc1S(C)(=O)=O + [H] | 417 |
| C-H | [CH2]Sc1cccc(S(C)(=O)=O)c1OC + [H] | 396 |
| C-H | COc1c(SC)[c]ccc1S(C)(=O)=O + [H] | 468 |
| C-H | COc1c(SC)c[c]cc1S(C)(=O)=O + [H] | 474 |
| C-H | COc1c(S(C)(=O)=O)[c]ccc1SC + [H] | 484 |
| C-H | [CH2]S(=O)(=O)c1cccc(SC)c1OC + [H] | 437 |

**COc1cccc(C#N)c1C1CC1**

| bond | radicals formed | bond dissociation enthalpy (kJ/mol) |
| --- | --- | --- |
| C-O | [CH3] + N#Cc1cccc([O])c1C1CC1 | 262 |
| C-O | C[O] + N#Cc1ccc[c]c1C1CC1 | 416 |
| C-C | COc1ccc[c]c1C1CC1 + [C]#N | 554 |
| C-C | COc1[c]c(C#N)ccc1 + [CH]1CC1 | 472 |
| C-H | [CH2]Oc1cccc(C#N)c1C1CC1 + [H] | 409 |
| C-H | COc1[c]ccc(C#N)c1C1CC1 + [H] | 469 |
| C-H | COc1c[c]cc(C#N)c1C1CC1 + [H] | 473 |
| C-H | COc1cc[c]c(C#N)c1C1CC1 + [H] | 482 |
| C-H | COc1cccc(C#N)c1[C]1CC1 + [H] | 396 |
| C-H | COc1cccc(C#N)c1C1[CH]C1 + [H] | 453 |

**COc1cccc(C(C)(C)C)c1OC(C)=O**

| bond | radicals formed | bond dissociation enthalpy (kJ/mol) |
| --- | --- | --- |
| C-O | [CH3] + CC(=O)Oc1c([O])cccc1C(C)(C)C | 261 |
| C-O | C[O] + CC(=O)Oc1[c]cccc1C(C)(C)C | 427 |
| C-C | COc1ccc[c]c1OC(C)=O + C[C](C)C | 414 |
| C-C | COc1cccc([C](C)C)c1OC(C)=O + [CH3] | 323 |
| C-O | COc1[c]c(C(C)(C)C)ccc1 + CC([O])=O | 402 |
| C-O | COc1cccc(C(C)(C)C)c1[O] + C[C]=O | 301 |
| C-C | COc1cccc(C(C)(C)C)c1O[C]=O + [CH3] | 392 |
| C-H | [CH2]Oc1cccc(C(C)(C)C)c1OC(C)=O + [H] | 408 |
| C-H | COc1[c]ccc(C(C)(C)C)c1OC(C)=O + [H] | 473 |
| C-H | COc1c[c]cc(C(C)(C)C)c1OC(C)=O + [H] | 471 |
| C-H | COc1cc[c]c(C(C)(C)C)c1OC(C)=O + [H] | 467 |
| C-H | [CH2]C(C)(C)c1cccc(OC)c1OC(C)=O + [H] | 422 |
| C-H | [CH2]C(=O)Oc1c(OC)cccc1C(C)(C)C + [H] | 413 |

**COc1cccc(C(N)=O)c1Cl**

| bond | radicals formed | bond dissociation enthalpy (kJ/mol) |
| --- | --- | --- |
| C-O | [CH3] + NC(=O)c1cccc([O])c1Cl | 267 |
| C-O | C[O] + NC(=O)c1ccc[c]c1Cl | 424 |
| C-C | COc1ccc[c]c1Cl + N[C]=O | 415 |
| C-N | COc1cccc([C]=O)c1Cl + [NH2] | 409 |
| C-Cl | COc1[c]c(C(N)=O)ccc1 + [Cl] | 381 |
| C-H | [CH2]Oc1cccc(C(N)=O)c1Cl + [H] | 411 |
| C-H | COc1[c]ccc(C(N)=O)c1Cl + [H] | 471 |
| C-H | COc1c[c]cc(C(N)=O)c1Cl + [H] | 473 |
| C-H | COc1cc[c]c(C(N)=O)c1Cl + [H] | 482 |
| N-H | COc1cccc(C([NH])=O)c1Cl + [H] | 467 |

**COc1cccc(C2CC2)c1C(C)C**

| bond | radicals formed | bond dissociation enthalpy (kJ/mol) |
| --- | --- | --- |
| C-O | [CH3] + CC(C)c1c([O])cccc1C1CC1 | 261 |
| C-O | C[O] + CC(C)c1[c]cccc1C1CC1 | 414 |
| C-C | COc1ccc[c]c1C(C)C + [CH]1CC1 | 454 |
| C-C | COc1[c]c(C2CC2)ccc1 + C[CH]C | 408 |
| C-C | C[CH]c1c(OC)cccc1C1CC1 + [CH3] | 321 |
| C-H | [CH2]Oc1cccc(C2CC2)c1C(C)C + [H] | 406 |
| C-H | COc1[c]ccc(C2CC2)c1C(C)C + [H] | 468 |
| C-H | COc1c[c]cc(C2CC2)c1C(C)C + [H] | 471 |
| C-H | COc1cc[c]c(C2CC2)c1C(C)C + [H] | 472 |
| C-H | COc1cccc([C]2CC2)c1C(C)C + [H] | 408 |
| C-H | COc1cccc(C2[CH]C2)c1C(C)C + [H] | 455 |
| C-H | COc1cccc(C2CC2)c1[C](C)C + [H] | 383 |
| C-H | [CH2]C(C)c1c(OC)cccc1C1CC1 + [H] | 424 |

**COc1cccc(CO)c1C#N**

| bond | radicals formed | bond dissociation enthalpy (kJ/mol) |
| --- | --- | --- |
| C-O | [CH3] + N#Cc1c([O])cccc1CO | 279 |
| C-O | C[O] + N#Cc1[c]cccc1CO | 433 |
| C-C | COc1ccc[c]c1C#N + [CH2]O | 425 |
| C-O | [CH2]c1cccc(OC)c1C#N + [OH] | 340 |
| C-C | COc1[c]c(CO)ccc1 + [C]#N | 563 |
| C-H | [CH2]Oc1cccc(CO)c1C#N + [H] | 413 |
| C-H | COc1[c]ccc(CO)c1C#N + [H] | 475 |
| C-H | COc1c[c]cc(CO)c1C#N + [H] | 471 |
| C-H | COc1cc[c]c(CO)c1C#N + [H] | 479 |
| C-H | COc1cccc([CH]O)c1C#N + [H] | 344 |
| O-H | COc1cccc(C[O])c1C#N + [H] | 440 |